Computed tautomeric equilibria (gas phase, 298.15 K, from a machine-learned potential, ±0.5 kcal/mol):

tautomer A: tautomer B; ΔH (A to B) (kcal/mol); ΔG (A to B) (kcal/mol)
- CCN1CC(Br)C=C1O: CCN1CC(Br)CC1=O; -23.5; -23.6
- C=CC=C(S)C(O)=C(F)F: C=CC=C(S)C(=O)C(F)F; -18.6; -18.3
- C=CCC(=S)C(=O)C(F)F: C=CC=C(S)C(=O)C(F)F; -10.7; -10.3
- CC=CC(=S)C(O)=C(F)F: C=CC=C(S)C(=O)C(F)F; -11.6; -11.8
- CC=CC(=S)C(=O)C(F)F: C=CC=C(S)C(=O)C(F)F; -4.0; -3.7